# Vibrations (computed, isolated molecules, harmonic)

## C#CCC[C@@H](F)[SiH3], C5H9FSi

Vibrational wavenumbers, cm⁻¹: 52, 84, 131, 163, 198, 237, 320, 335, 414, 541, 598, 637, 644, 655, 749, 840, 892, 931, 947, 959, 965, 1021, 1069, 1111, 1212, 1220, 1300, 1346, 1367, 1400, 1475, 1486, 2174, 2252, 2262, 2276, 3040, 3046, 3059, 3093, 3105, 3464
Zero-point energy: 75.9 kcal/mol
Entropy at 298.15 K (vibrations below 60 cm^-1 counted as 60): 391.9 J/(mol K)
Rotational constants (GHz): 3.873, 1.057, 1.004

## C#C[C@@H]1C(=O)OC[C@@H]1SC, C7H8O2S

Vibrational wavenumbers, cm⁻¹: 72, 86, 120, 151, 173, 218, 227, 300, 347, 392, 502, 517, 618, 643, 661, 664, 718, 739, 766, 856, 945, 976, 988, 1008, 1058, 1082, 1113, 1174, 1204, 1240, 1262, 1313, 1337, 1366, 1398, 1480, 1493, 1526, 1860, 2191, 3018, 3048, 3053, 3104, 3141, 3143, 3148, 3465
Zero-point energy: 85.6 kcal/mol
Entropy at 298.15 K (vibrations below 60 cm^-1 counted as 60): 413.7 J/(mol K)
Rotational constants (GHz): 1.371, 1.247, 0.886

## C#C[C@@H]1C(=O)OC[C@H]1SC, C7H8O2S

Vibrational wavenumbers, cm⁻¹: 42, 77, 116, 152, 164, 187, 201, 269, 335, 396, 443, 513, 557, 638, 659, 663, 710, 738, 845, 881, 946, 982, 989, 1035, 1075, 1094, 1124, 1172, 1191, 1240, 1288, 1302, 1360, 1367, 1404, 1475, 1491, 1526, 1864, 2186, 3035, 3053, 3054, 3070, 3146, 3150, 3159, 3462
Zero-point energy: 85.5 kcal/mol
Entropy at 298.15 K (vibrations below 60 cm^-1 counted as 60): 422.4 J/(mol K)
Rotational constants (GHz): 1.651, 0.960, 0.636

## N#CC/C=C\c1cccc(O)c1, C10H9NO

Vibrational wavenumbers, cm⁻¹: 41, 48, 114, 127, 219, 234, 275, 369, 372, 390, 437, 465, 469, 526, 539, 613, 668, 709, 739, 768, 812, 890, 904, 919, 956, 967, 990, 994, 1015, 1048, 1098, 1176, 1188, 1207, 1228, 1277, 1296, 1330, 1348, 1359, 1434, 1471, 1487, 1540, 1646, 1655, 1698, 2292, 3064, 3113, 3158, 3172, 3185, 3186, 3200, 3214, 3835
Zero-point energy: 103.6 kcal/mol
Entropy at 298.15 K (vibrations below 60 cm^-1 counted as 60): 428.1 J/(mol K)
Rotational constants (GHz): 1.465, 0.669, 0.482

## O=COCCn1cnc(N(O)CF)c1S, C7H10FN3O3S

Vibrational wavenumbers, cm⁻¹: 32, 42, 45, 89, 98, 113, 153, 162, 187, 219, 247, 287, 329, 344, 349, 369, 401, 436, 487, 525, 544, 639, 651, 672, 735, 764, 771, 827, 856, 935, 959, 969, 995, 1022, 1043, 1044, 1104, 1148, 1166, 1175, 1196, 1247, 1260, 1309, 1313, 1366, 1393, 1401, 1403, 1411, 1415, 1450, 1483, 1485, 1497, 1501, 1530, 1598, 1782, 2648, 3071, 3096, 3096, 3100, 3127, 3164, 3172, 3252, 3680
Zero-point energy: 116.3 kcal/mol
Entropy at 298.15 K (vibrations below 60 cm^-1 counted as 60): 513.1 J/(mol K)
Rotational constants (GHz): 0.816, 0.412, 0.393

## CN(C)[C@@]1(C(F)(F)F)C[C@@H](S)CC[C@H]1NN, C9H18F3N3S

Vibrational wavenumbers, cm⁻¹: 46, 70, 89, 108, 126, 150, 175, 207, 224, 230, 237, 259, 268, 277, 288, 301, 315, 336, 346, 368, 392, 419, 432, 434, 513, 527, 580, 608, 611, 707, 744, 772, 816, 845, 880, 900, 918, 937, 970, 978, 1006, 1042, 1075, 1083, 1106, 1124, 1130, 1136, 1164, 1171, 1175, 1195, 1201, 1219, 1242, 1264, 1296, 1300, 1309, 1318, 1333, 1338, 1363, 1378, 1384, 1398, 1410, 1453, 1473, 1481, 1490, 1493, 1498, 1502, 1514, 1519, 1536, 1673, 2690, 2994, 3006, 3013, 3052, 3054, 3067, 3078, 3087, 3089, 3106, 3114, 3118, 3141, 3158, 3455, 3502, 3578
Zero-point energy: 178.0 kcal/mol
Entropy at 298.15 K (vibrations below 60 cm^-1 counted as 60): 537.4 J/(mol K)
Rotational constants (GHz): 0.563, 0.413, 0.343